Calculated proton affinities (gas phase, 298.15 K, ±0.6 kcal/mol)

**COCNC(=O)c1cccc(Cl)c1**

| ion formed | atom | proton affinity (kcal/mol) |
| --- | --- | --- |
| COCNC(=[OH+])c1cccc(Cl)c1 | O | 215.4 |

**NC(=O)c1ccc2ccc(S)cc2n1**

| ion formed | atom | proton affinity (kcal/mol) |
| --- | --- | --- |
| NC(=O)c1ccc2ccc(S)cc2[nH+]1 | N | 225.8 |
| NC(=[OH+])c1ccc2ccc(S)cc2n1 | O | 217.2 |
| NC(=O)c1ccc2ccc([SH2+])cc2n1 | S | 185.5 |

**O=P(O)(O)OP(=O)(O)OCCF**

| ion formed | atom | proton affinity (kcal/mol) |
| --- | --- | --- |
| O=P(O)(OCCF)OP(O)(O)=[OH+] | O | 211.6 |
| O=P(O)(O)OP(O)(=[OH+])OCCF | O | 207.9 |
| O=P(O)(O)[OH+]P(=O)(O)OCCF | O | 175.7 |

**O=C1CC(C(F)(F)F)CCN1O**

| ion formed | atom | proton affinity (kcal/mol) |
| --- | --- | --- |
| ON1CCC(C(F)(F)F)CC1=[OH+] | O | 208.3 |